## Calculated vibrations (isolated molecules, harmonic)

### C/N=C(/CCCO)C(F)(F)F, C6H10F3NO

Frequencies (harmonic, cm-1): 30, 48, 92, 110, 153, 176, 222, 252, 286, 327, 356, 387, 484, 505, 529, 556, 585, 622, 729, 764, 807, 870, 938, 1008, 1038, 1096, 1103, 1123, 1128, 1180, 1191, 1206, 1217, 1236, 1298, 1347, 1358, 1389, 1415, 1441, 1449, 1488, 1494, 1500, 1517, 1523, 1727, 3010, 3044, 3052, 3080, 3094, 3105, 3124, 3136, 3146, 3732
Zero-point energy: 436 kJ/mol
Entropy at 298.15 K (vibrations below 60 cm^-1 counted as 60): 444.1 J/(mol K)
Rotational constants (GHz): 1.594, 0.820, 0.660

### CCCNc1c(C[C@@H](O)OCC)c[nH]c1N, C11H21N3O2

Frequencies (harmonic, cm-1): 31, 37, 50, 68, 78, 100, 121, 127, 135, 170, 190, 209, 221, 240, 255, 271, 307, 321, 368, 374, 414, 482, 506, 510, 552, 589, 641, 674, 704, 720, 749, 767, 774, 795, 809, 821, 870, 890, 906, 915, 947, 955, 1040, 1046, 1070, 1083, 1108, 1111, 1145, 1151, 1164, 1188, 1192, 1198, 1225, 1242, 1286, 1292, 1302, 1321, 1336, 1341, 1362, 1378, 1393, 1396, 1407, 1418, 1438, 1444, 1472, 1480, 1492, 1496, 1506, 1509, 1509, 1518, 1522, 1526, 1537, 1569, 1632, 1668, 2964, 2989, 3002, 3034, 3042, 3046, 3047, 3061, 3064, 3085, 3092, 3110, 3119, 3125, 3130, 3264, 3434, 3516, 3520, 3605, 3683
Zero-point energy: 856 kJ/mol
Entropy at 298.15 K (vibrations below 60 cm^-1 counted as 60): 569.6 J/(mol K)
Rotational constants (GHz): 0.631, 0.361, 0.281

### O=C(N[C@@H]1OCCC[C@@H]1/N=N/c1ccc(F)cn1)c1nnns1, C12H12FN7O2S

Frequencies (harmonic, cm-1): 11, 15, 18, 38, 54, 63, 72, 76, 127, 159, 185, 198, 223, 226, 240, 285, 339, 370, 372, 418, 435, 439, 464, 468, 487, 518, 533, 549, 553, 598, 627, 642, 661, 674, 695, 759, 767, 772, 786, 829, 854, 863, 884, 904, 930, 936, 938, 941, 990, 996, 1033, 1034, 1048, 1062, 1114, 1125, 1138, 1144, 1174, 1181, 1218, 1230, 1250, 1257, 1271, 1291, 1301, 1312, 1315, 1324, 1352, 1369, 1384, 1395, 1405, 1418, 1427, 1459, 1487, 1502, 1509, 1516, 1563, 1579, 1633, 1639, 1760, 3015, 3032, 3048, 3066, 3093, 3102, 3108, 3127, 3196, 3213, 3228, 3598
Zero-point energy: 670 kJ/mol
Entropy at 298.15 K (vibrations below 60 cm^-1 counted as 60): 615.6 J/(mol K)
Rotational constants (GHz): 0.266, 0.144, 0.103

### O=C(N[C@@H]1OCCC[C@H]1/N=N/c1ccc(F)cn1)c1nnns1, C12H12FN7O2S

Frequencies (harmonic, cm-1): 5, 22, 29, 44, 49, 68, 80, 86, 120, 158, 177, 191, 206, 242, 250, 301, 337, 377, 380, 410, 425, 441, 455, 470, 479, 500, 525, 544, 552, 577, 602, 639, 642, 662, 681, 760, 762, 763, 811, 838, 856, 867, 887, 909, 925, 937, 940, 970, 977, 1009, 1035, 1047, 1058, 1076, 1107, 1123, 1126, 1151, 1165, 1208, 1216, 1233, 1249, 1255, 1264, 1294, 1299, 1307, 1318, 1327, 1338, 1377, 1383, 1385, 1405, 1416, 1419, 1467, 1487, 1502, 1504, 1513, 1577, 1581, 1636, 1642, 1751, 2998, 3041, 3044, 3052, 3066, 3093, 3108, 3125, 3190, 3211, 3224, 3591
Zero-point energy: 669 kJ/mol
Entropy at 298.15 K (vibrations below 60 cm^-1 counted as 60): 612.6 J/(mol K)
Rotational constants (GHz): 0.250, 0.203, 0.121